## Computed tautomers (gas phase, 298.15 K, from a machine-learned potential, ±0.5 kcal/mol)

| tautomer A | tautomer B | ΔH (A to B) (kcal/mol) | ΔG (A to B) (kcal/mol) |
| --- | --- | --- | --- |
| C=C(O)NC1CCN(CC)CC1 | CCN1CCC(NC(C)=O)CC1 | -26.4 | -27.6 |
| CCN1CCC(N=C(C)O)CC1 | CCN1CCC(NC(C)=O)CC1 | -16.0 | -16.4 |
| C=C(O)OC1CCN(CC)CC1 | CCN1CCC(OC(C)=O)CC1 | -26.4 | -27.2 |
| CCN1CCC(=[N+]([O-])O)CC1 | CCN1CCC([N+](=O)[O-])CC1 | -11.9 | -11.8 |
| CN(C)C1CCN(C(=N)O)CC1 | CN(C)C1CCN(C(N)=O)CC1 | -15.1 | -14.9 |